Tautomeric equilibria (calculated, gas phase, 298.15 K, machine-learned potential, ±1.5 kJ/mol)

| tautomer A | tautomer B | ΔH (A to B) (kJ/mol) | ΔG (A to B) (kJ/mol) |
| --- | --- | --- | --- |
| Nc1c[nH]c(F)n1 | Nc1cnc(F)[nH]1 | 8.4 | 6.2 |
| Oc1cncc(Br)c1 | O=C1C=NC=C(Br)C1 | 83.8 | 80.4 |
| NC(=O)C1COOO1 | NC(O)=C1COOO1 | 114.1 | 113.3 |
| NC(=O)C1COOO1 | N=C(O)C1COOO1 | 54.9 | 56.4 |